## Calculated bond strengths (isolated molecules, 298.15 K, machine-learned potential, ±2 kJ/mol)

### C#CCCOP(=O)(O)OC

bond  radicals formed                             bond dissociation enthalpy (kJ/mol)
C-C   C#C[CH2] + [CH2]OP(=O)(O)OC                 333
C-O   C#CCCOP([O])(=O)O + methyl radical ([CH3])  380
C-H   C#C[CH]COP(=O)(O)OC + hydrogen atom ([H])   381
C-O   C#CC[CH2] + COP([O])(=O)O                   391
C-H   C#CCCOP(=O)(O)O[CH2] + hydrogen atom ([H])  418
C-H   C#CC[CH]OP(=O)(O)OC + hydrogen atom ([H])   418
O-P   C#CCCO[P](=O)O + methoxy radical (C[O])     472
O-P   C#CCC[O] + CO[P](=O)O                       472
O-H   C#CCCOP([O])(=O)OC + hydrogen atom ([H])    478
O-P   C#CCCO[P](=O)OC + hydroxyl radical ([OH])   519
C-C   [C]#C + [CH2]COP(=O)(O)OC                   527
C-H   [C]#CCCOP(=O)(O)OC + hydrogen atom ([H])    558

### C=CCCOP(=O)(O)OC

bond  radicals formed                              bond dissociation enthalpy (kJ/mol)
C-C   allyl radical ([CH2]C=C) + [CH2]OP(=O)(O)OC  321
C-H   C=C[CH]COP(=O)(O)OC + hydrogen atom ([H])    364
C-O   C=CCCOP([O])(=O)O + methyl radical ([CH3])   385
C-O   [CH2]CC=C + COP([O])(=O)O                    393
C-H   C=CC[CH]OP(=O)(O)OC + hydrogen atom ([H])    417
C-H   [CH2]OP(=O)(O)OCCC=C + hydrogen atom ([H])   422
C-C   vinyl radical ([CH]=C) + [CH2]COP(=O)(O)OC   427
C-H   C=[C]CCOP(=O)(O)OC + hydrogen atom ([H])     452
C-H   [CH]=CCCOP(=O)(O)OC + hydrogen atom ([H])    465
O-P   C=CCCO[P](=O)O + methoxy radical (C[O])      475
O-P   C=CCC[O] + CO[P](=O)O                        476
O-H   C=CCCOP([O])(=O)OC + hydrogen atom ([H])     484
O-P   C=CCCO[P](=O)OC + hydroxyl radical ([OH])    522

### COCOP(=O)(O)OC

bond  radicals formed                            bond dissociation enthalpy (kJ/mol)
C-O   methyl radical ([CH3]) + COP(=O)(O)OC[O]   350
C-O   methoxy radical (C[O]) + [CH2]OP(=O)(O)OC  383
C-O   COCOP([O])(=O)O + methyl radical ([CH3])   385
C-O   [CH2]OC + COP([O])(=O)O                    395
C-H   [CH2]OCOP(=O)(O)OC + hydrogen atom ([H])   411
C-H   CO[CH]OP(=O)(O)OC + hydrogen atom ([H])    412
C-H   [CH2]OP(=O)(O)OCOC + hydrogen atom ([H])   420
O-P   COC[O] + CO[P](=O)O                        465
O-P   COCO[P](=O)O + methoxy radical (C[O])      474
O-H   COCOP([O])(=O)OC + hydrogen atom ([H])     479
O-P   COCO[P](=O)OC + hydroxyl radical ([OH])    518

### COP(=O)(O)OC

bond  radicals formed                         bond dissociation enthalpy (kJ/mol)
C-O   methyl radical ([CH3]) + COP([O])(=O)O  379
C-H   [CH2]OP(=O)(O)OC + hydrogen atom ([H])  419
O-P   methoxy radical (C[O]) + CO[P](=O)O     472
O-H   COP([O])(=O)OC + hydrogen atom ([H])    476
O-P   CO[P](=O)OC + hydroxyl radical ([OH])   518

### COP(=O)(O)OCB(O)O

bond  radicals formed                              bond dissociation enthalpy (kJ/mol)
C-O   COP([O])(=O)O + [CH2]B(O)O                   366
C-O   methyl radical ([CH3]) + [O]P(=O)(O)OCB(O)O  379
C-H   COP(=O)(O)O[CH]B(O)O + hydrogen atom ([H])   388
C-H   [CH2]OP(=O)(O)OCB(O)O + hydrogen atom ([H])  419
C-B   [CH2]OP(=O)(O)OC + O[B]O                     434
O-P   CO[P](=O)O + [O]CB(O)O                       461
O-P   methoxy radical (C[O]) + O=[P](O)OCB(O)O     470
O-H   COP([O])(=O)OCB(O)O + hydrogen atom ([H])    479
O-H   COP(=O)(O)OCB([O])O + hydrogen atom ([H])    490
O-P   CO[P](=O)OCB(O)O + hydroxyl radical ([OH])   508
B-O   COP(=O)(O)OC[B]O + hydroxyl radical ([OH])   630

### COP(=O)(O)OCC(C)=O

bond  radicals formed                               bond dissociation enthalpy (kJ/mol)
C-C   [CH2]OP(=O)(O)OC + acetyl radical (C[C]=O)    360
C-C   COP(=O)(O)OC[C]=O + methyl radical ([CH3])    369
C-O   COP([O])(=O)O + [CH2]C(C)=O                   371
C-H   COP(=O)(O)O[CH]C(C)=O + hydrogen atom ([H])   373
C-O   methyl radical ([CH3]) + CC(=O)COP([O])(=O)O  390
C-H   [CH2]C(=O)COP(=O)(O)OC + hydrogen atom ([H])  405
C-H   [CH2]OP(=O)(O)OCC(C)=O + hydrogen atom ([H])  417
O-P   methoxy radical (C[O]) + CC(=O)CO[P](=O)O     479
O-P   CO[P](=O)O + CC(=O)C[O]                       482
O-H   COP([O])(=O)OCC(C)=O + hydrogen atom ([H])    498
O-P   CO[P](=O)OCC(C)=O + hydroxyl radical ([OH])   530